Isomers of C11H10F3N (computed, gas phase, 298.15 K, from a machine-learned potential, ±0.011 eV)

isomer: ΔH relative to the lowest isomer listed (eV)
FC(F)(F)/C=C/[C@@H]1C[C@@H]1c1ccncc1: 0.005
FC(F)(F)/C=C\[C@@H]1C[C@@H]1c1ccncc1: 0.077
FC(F)(F)/C=C\[C@@H]1C[C@H]1c1ccncc1: 0.036
FC(F)(F)/C=C/[C@@H]1C[C@H]1c1ccncc1: 0.000